**Bond strengths, computed (isolated molecules, 298.15 K, some bonds left out, ±0.6 kcal/mol)**

CC(C)(C)N1CCN(C(=O)O)CC1:

{"bond": "C-N", "radicals_formed": "tert-butyl radical, C[C](C)C + O=C(O)N1CC[N]CC1", "bond_dissociation_enthalpy_kcal_per_mol": 76.5}
{"bond": "C-C", "radicals_formed": "methyl radical, [CH3] + C[C](C)N1CCN(C(=O)O)CC1", "bond_dissociation_enthalpy_kcal_per_mol": 81.4}
{"bond": "C-H", "radicals_formed": "CC(C)(C)N1[CH]CN(C(=O)O)CC1 + hydrogen atom, [H]", "bond_dissociation_enthalpy_kcal_per_mol": 94.0}
{"bond": "C-N", "radicals_formed": "CC(C)(C)N1CC[N]CC1 + O=[C]O", "bond_dissociation_enthalpy_kcal_per_mol": 97.6}
{"bond": "C-H", "radicals_formed": "CC(C)(C)N1C[CH]N(C(=O)O)CC1 + hydrogen atom, [H]", "bond_dissociation_enthalpy_kcal_per_mol": 98.2}
{"bond": "C-H", "radicals_formed": "[CH2]C(C)(C)N1CCN(C(=O)O)CC1 + hydrogen atom, [H]", "bond_dissociation_enthalpy_kcal_per_mol": 101.3}
{"bond": "C-O", "radicals_formed": "CC(C)(C)N1CCN([C]=O)CC1 + hydroxyl radical, [OH]", "bond_dissociation_enthalpy_kcal_per_mol": 107.8}
{"bond": "O-H", "radicals_formed": "CC(C)(C)N1CCN(C([O])=O)CC1 + hydrogen atom, [H]", "bond_dissociation_enthalpy_kcal_per_mol": 107.9}

CC(C)(C)N1CCN(C(F)(F)F)CC1:

{"bond": "C-N", "radicals_formed": "tert-butyl radical, C[C](C)C + FC(F)(F)N1CC[N]CC1", "bond_dissociation_enthalpy_kcal_per_mol": 77.3}
{"bond": "C-C", "radicals_formed": "methyl radical, [CH3] + C[C](C)N1CCN(C(F)(F)F)CC1", "bond_dissociation_enthalpy_kcal_per_mol": 81.4}
{"bond": "C-H", "radicals_formed": "CC(C)(C)N1[CH]CN(C(F)(F)F)CC1 + hydrogen atom, [H]", "bond_dissociation_enthalpy_kcal_per_mol": 92.4}
{"bond": "C-H", "radicals_formed": "CC(C)(C)N1C[CH]N(C(F)(F)F)CC1 + hydrogen atom, [H]", "bond_dissociation_enthalpy_kcal_per_mol": 96.4}
{"bond": "C-N", "radicals_formed": "CC(C)(C)N1CC[N]CC1 + F[C](F)F", "bond_dissociation_enthalpy_kcal_per_mol": 97.7}
{"bond": "C-H", "radicals_formed": "[CH2]C(C)(C)N1CCN(C(F)(F)F)CC1 + hydrogen atom, [H]", "bond_dissociation_enthalpy_kcal_per_mol": 102.0}
{"bond": "C-F", "radicals_formed": "CC(C)(C)N1CCN([C](F)F)CC1 + fluorine atom, [F]", "bond_dissociation_enthalpy_kcal_per_mol": 125.2}

CC(C)(C)N1CCN(C=O)CC1:

{"bond": "C-N", "radicals_formed": "tert-butyl radical, C[C](C)C + O=CN1CC[N]CC1", "bond_dissociation_enthalpy_kcal_per_mol": 76.7}
{"bond": "C-C", "radicals_formed": "methyl radical, [CH3] + C[C](C)N1CCN(C=O)CC1", "bond_dissociation_enthalpy_kcal_per_mol": 81.5}
{"bond": "C-H", "radicals_formed": "CC(C)(C)N1[CH]CN(C=O)CC1 + hydrogen atom, [H]", "bond_dissociation_enthalpy_kcal_per_mol": 92.7}
{"bond": "C-H", "radicals_formed": "CC(C)(C)N1CCN([C]=O)CC1 + hydrogen atom, [H]", "bond_dissociation_enthalpy_kcal_per_mol": 94.2}
{"bond": "C-H", "radicals_formed": "CC(C)(C)N1C[CH]N(C=O)CC1 + hydrogen atom, [H]", "bond_dissociation_enthalpy_kcal_per_mol": 94.2}
{"bond": "C-N", "radicals_formed": "CC(C)(C)N1CC[N]CC1 + formyl radical, [CH]=O", "bond_dissociation_enthalpy_kcal_per_mol": 94.9}
{"bond": "C-H", "radicals_formed": "[CH2]C(C)(C)N1CCN(C=O)CC1 + hydrogen atom, [H]", "bond_dissociation_enthalpy_kcal_per_mol": 101.2}

CC(C)(C)N1CCN(CN)CC1:

{"bond": "C-N", "radicals_formed": "tert-butyl radical, C[C](C)C + NCN1CC[N]CC1", "bond_dissociation_enthalpy_kcal_per_mol": 76.4}
{"bond": "C-N", "radicals_formed": "CC(C)(C)N1CC[N]CC1 + [CH2]N", "bond_dissociation_enthalpy_kcal_per_mol": 77.0}
{"bond": "C-N", "radicals_formed": "[CH2]N1CCN(C(C)(C)C)CC1 + amino radical, [NH2]", "bond_dissociation_enthalpy_kcal_per_mol": 80.7}
{"bond": "C-C", "radicals_formed": "methyl radical, [CH3] + C[C](C)N1CCN(CN)CC1", "bond_dissociation_enthalpy_kcal_per_mol": 80.9}
{"bond": "C-H", "radicals_formed": "CC(C)(C)N1[CH]CN(CN)CC1 + hydrogen atom, [H]", "bond_dissociation_enthalpy_kcal_per_mol": 92.1}
{"bond": "C-H", "radicals_formed": "CC(C)(C)N1CCN([CH]N)CC1 + hydrogen atom, [H]", "bond_dissociation_enthalpy_kcal_per_mol": 92.5}
{"bond": "C-H", "radicals_formed": "CC(C)(C)N1C[CH]N(CN)CC1 + hydrogen atom, [H]", "bond_dissociation_enthalpy_kcal_per_mol": 93.2}
{"bond": "N-H", "radicals_formed": "CC(C)(C)N1CCN(C[NH])CC1 + hydrogen atom, [H]", "bond_dissociation_enthalpy_kcal_per_mol": 101.1}
{"bond": "C-H", "radicals_formed": "[CH2]C(C)(C)N1CCN(CN)CC1 + hydrogen atom, [H]", "bond_dissociation_enthalpy_kcal_per_mol": 101.3}

CC(C)(C)N1CCN(CO)CC1:

{"bond": "C-N", "radicals_formed": "tert-butyl radical, C[C](C)C + OCN1CC[N]CC1", "bond_dissociation_enthalpy_kcal_per_mol": 76.6}
{"bond": "C-N", "radicals_formed": "CC(C)(C)N1CC[N]CC1 + [CH2]O", "bond_dissociation_enthalpy_kcal_per_mol": 82.6}
{"bond": "C-C", "radicals_formed": "methyl radical, [CH3] + C[C](C)N1CCN(CO)CC1", "bond_dissociation_enthalpy_kcal_per_mol": 83.0}
{"bond": "C-O", "radicals_formed": "[CH2]N1CCN(C(C)(C)C)CC1 + hydroxyl radical, [OH]", "bond_dissociation_enthalpy_kcal_per_mol": 90.6}
{"bond": "C-H", "radicals_formed": "CC(C)(C)N1[CH]CN(CO)CC1 + hydrogen atom, [H]", "bond_dissociation_enthalpy_kcal_per_mol": 92.5}
{"bond": "C-H", "radicals_formed": "CC(C)(C)N1C[CH]N(CO)CC1 + hydrogen atom, [H]", "bond_dissociation_enthalpy_kcal_per_mol": 94.2}
{"bond": "C-H", "radicals_formed": "CC(C)(C)N1CCN([CH]O)CC1 + hydrogen atom, [H]", "bond_dissociation_enthalpy_kcal_per_mol": 95.0}
{"bond": "C-H", "radicals_formed": "[CH2]C(C)(C)N1CCN(CO)CC1 + hydrogen atom, [H]", "bond_dissociation_enthalpy_kcal_per_mol": 101.3}
{"bond": "O-H", "radicals_formed": "CC(C)(C)N1CCN(C[O])CC1 + hydrogen atom, [H]", "bond_dissociation_enthalpy_kcal_per_mol": 105.1}

CC(C)(C)N1CCN(Cl)CC1:

{"bond": "Cl-N", "radicals_formed": "CC(C)(C)N1CC[N]CC1 + chlorine atom, [Cl]", "bond_dissociation_enthalpy_kcal_per_mol": 59.5}
{"bond": "C-N", "radicals_formed": "tert-butyl radical, C[C](C)C + ClN1CC[N]CC1", "bond_dissociation_enthalpy_kcal_per_mol": 76.9}
{"bond": "C-C", "radicals_formed": "methyl radical, [CH3] + C[C](C)N1CCN(Cl)CC1", "bond_dissociation_enthalpy_kcal_per_mol": 81.3}
{"bond": "C-H", "radicals_formed": "CC(C)(C)N1[CH]CN(Cl)CC1 + hydrogen atom, [H]", "bond_dissociation_enthalpy_kcal_per_mol": 92.0}
{"bond": "C-H", "radicals_formed": "[CH2]C(C)(C)N1CCN(Cl)CC1 + hydrogen atom, [H]", "bond_dissociation_enthalpy_kcal_per_mol": 101.3}

CC(C)(C)N1CCN(S(C)(=O)=O)CC1:

{"bond": "N-S", "radicals_formed": "CC(C)(C)N1CC[N]CC1 + C[S](=O)=O", "bond_dissociation_enthalpy_kcal_per_mol": 73.0}
{"bond": "C-S", "radicals_formed": "CC(C)(C)N1CCN([S](=O)=O)CC1 + methyl radical, [CH3]", "bond_dissociation_enthalpy_kcal_per_mol": 73.6}
{"bond": "C-N", "radicals_formed": "tert-butyl radical, C[C](C)C + CS(=O)(=O)N1CC[N]CC1", "bond_dissociation_enthalpy_kcal_per_mol": 77.5}
{"bond": "C-C", "radicals_formed": "methyl radical, [CH3] + C[C](C)N1CCN(S(C)(=O)=O)CC1", "bond_dissociation_enthalpy_kcal_per_mol": 83.1}
{"bond": "C-H", "radicals_formed": "CC(C)(C)N1[CH]CN(S(C)(=O)=O)CC1 + hydrogen atom, [H]", "bond_dissociation_enthalpy_kcal_per_mol": 92.7}
{"bond": "C-H", "radicals_formed": "CC(C)(C)N1C[CH]N(S(C)(=O)=O)CC1 + hydrogen atom, [H]", "bond_dissociation_enthalpy_kcal_per_mol": 95.5}
{"bond": "C-H", "radicals_formed": "[CH2]C(C)(C)N1CCN(S(C)(=O)=O)CC1 + hydrogen atom, [H]", "bond_dissociation_enthalpy_kcal_per_mol": 101.3}
{"bond": "C-H", "radicals_formed": "[CH2]S(=O)(=O)N1CCN(C(C)(C)C)CC1 + hydrogen atom, [H]", "bond_dissociation_enthalpy_kcal_per_mol": 103.5}

CC(C)(C)N1CCN([N+](=O)[O-])CC1:

{"bond": "N-N", "radicals_formed": "CC(C)(C)N1CC[N]CC1 + O=[N+][O-]", "bond_dissociation_enthalpy_kcal_per_mol": 49.0}
{"bond": "C-N", "radicals_formed": "tert-butyl radical, C[C](C)C + O=[N+]([O-])N1CC[N]CC1", "bond_dissociation_enthalpy_kcal_per_mol": 76.9}
{"bond": "C-C", "radicals_formed": "methyl radical, [CH3] + C[C](C)N1CCN([N+](=O)[O-])CC1", "bond_dissociation_enthalpy_kcal_per_mol": 81.8}
{"bond": "C-H", "radicals_formed": "CC(C)(C)N1C[CH]N([N+](=O)[O-])CC1 + hydrogen atom, [H]", "bond_dissociation_enthalpy_kcal_per_mol": 93.9}
{"bond": "C-H", "radicals_formed": "CC(C)(C)N1[CH]CN([N+](=O)[O-])CC1 + hydrogen atom, [H]", "bond_dissociation_enthalpy_kcal_per_mol": 94.7}
{"bond": "C-H", "radicals_formed": "[CH2]C(C)(C)N1CCN([N+](=O)[O-])CC1 + hydrogen atom, [H]", "bond_dissociation_enthalpy_kcal_per_mol": 101.3}